# Bonds broken and formed (calculated, isolated molecules, 298.15 K, bond dissociation enthalpies in kJ/mol, ±2 kJ/mol)

N#CC(O)Cc1ccncc1 + O → OCc1ccncc1 + N#CCO; broken C-C in N#CC(O)Cc1ccncc1 282.0, O-H in O 496.4; formed C-O in OCc1ccncc1 342.6, C-H in N#CCO 362.6; ΔH 778.4 - 705.2 = 73.2 kJ/mol